Conformers (computed, gas phase, atoms numbered as in the SMILES, hydrogens last, ±0.4 kJ/mol)

**C=C[C@@H]1C=C[C@@H](c2ccc(C)cc2)C=C1**

| conformer | shape | energy above the lowest (kJ/mol) |
| --- | --- | --- |
| 1 | C1-C2-C3-C4 -118°; C5-C6-C7-C8 -117° | 0.0 |
| 2 | C1-C2-C3-C4 11°; C5-C6-C7-C8 62° | 3.2 |

**CS/C=C\C(=O)OC[Si](C)(C)C**

| conformer | shape | energy above the lowest (kJ/mol) |
| --- | --- | --- |
| 1 | C1-S2-C3-C4 179°; C3-C4-C5-O6 2°; C4-C5-O7-C8 178°; C5-O7-C8-Si9 -92°; O7-C8-Si9-C10 -63° | 0.0 |
| 2 | C1-S2-C3-C4 -180°; C3-C4-C5-O6 0°; C4-C5-O7-C8 178°; C5-O7-C8-Si9 -94°; O7-C8-Si9-C10 178° | 0.0 |
| 3 | C1-S2-C3-C4 180°; C3-C4-C5-O6 0°; C4-C5-O7-C8 -180°; C5-O7-C8-Si9 -180°; O7-C8-Si9-C10 -60° | 0.4 |
| 4 | C1-S2-C3-C4 180°; C3-C4-C5-O6 180°; C4-C5-O7-C8 180°; C5-O7-C8-Si9 -179°; O7-C8-Si9-C10 60° | 1.5 |
| 5 | C1-S2-C3-C4 178°; C3-C4-C5-O6 -174°; C4-C5-O7-C8 -176°; C5-O7-C8-Si9 95°; O7-C8-Si9-C10 -55° | 3.4 |

**C[Si](C)(C)[C@H]1CCC=C[C@H]1c1ccc(F)cc1**

| conformer | shape | energy above the lowest (kJ/mol) |
| --- | --- | --- |
| 1 | C1-Si2-C5-C6 62°; C9-C10-C11-C12 -129° | 0.0 |
| 2 | C1-Si2-C5-C6 40°; C9-C10-C11-C12 -160° | 3.5 |